Bond dissociation enthalpies of Nc1ccc(Cc2ccccc2)[nH]1 (calculated, gas phase, 298.15 K, ±0.6 kcal/mol)

{"bond": "C-H", "radicals_formed": "Nc1[c]cc(Cc2ccccc2)[nH]1 + hydrogen atom ([H])", "bond_dissociation_enthalpy_kcal_per_mol": 119.4}
{"bond": "C-H", "radicals_formed": "Nc1c[c]c(Cc2ccccc2)[nH]1 + hydrogen atom ([H])", "bond_dissociation_enthalpy_kcal_per_mol": 118.9}
{"bond": "C-H", "radicals_formed": "Nc1ccc(Cc2cc[c]cc2)[nH]1 + hydrogen atom ([H])", "bond_dissociation_enthalpy_kcal_per_mol": 112.8}
{"bond": "C-H", "radicals_formed": "Nc1ccc(Cc2[c]cccc2)[nH]1 + hydrogen atom ([H])", "bond_dissociation_enthalpy_kcal_per_mol": 112.5}
{"bond": "C-H", "radicals_formed": "Nc1ccc(Cc2c[c]ccc2)[nH]1 + hydrogen atom ([H])", "bond_dissociation_enthalpy_kcal_per_mol": 112.4}
{"bond": "C-N", "radicals_formed": "amino radical ([NH2]) + [c]1ccc(Cc2ccccc2)[nH]1", "bond_dissociation_enthalpy_kcal_per_mol": 108.3}
{"bond": "C-C", "radicals_formed": "Nc1cc[c][nH]1 + benzyl radical ([CH2]c1ccccc1)", "bond_dissociation_enthalpy_kcal_per_mol": 98.6}
{"bond": "C-C", "radicals_formed": "[CH2]c1ccc(N)[nH]1 + phenyl radical ([c]1ccccc1)", "bond_dissociation_enthalpy_kcal_per_mol": 87.2}
{"bond": "C-H", "radicals_formed": "Nc1ccc([CH]c2ccccc2)[nH]1 + hydrogen atom ([H])", "bond_dissociation_enthalpy_kcal_per_mol": 78.9}
{"bond": "N-H", "radicals_formed": "[NH]c1ccc(Cc2ccccc2)[nH]1 + hydrogen atom ([H])", "bond_dissociation_enthalpy_kcal_per_mol": 77.3}
{"bond": "N-H", "radicals_formed": "NC1=CC=C(Cc2ccccc2)[N]1 + hydrogen atom ([H])", "bond_dissociation_enthalpy_kcal_per_mol": 77.0}